Conformers, computed (isolated molecules, atoms numbered as in the SMILES, hydrogens last, ±0.004 eV)

CO[C@@H](Oc1ccc(NO)nn1)c1cnns1

conformer: shape, ΔE (eV)
1: C1-O2-C3-O4 70°; O2-C3-O4-C5 -159°; C3-O4-C5-C6 -180°; C7-C8-N9-O10 -42°; C8-N9-O10-H25 129°, 0.000
2: C1-O2-C3-O4 69°; O2-C3-O4-C5 -161°; C3-O4-C5-C6 -177°; C7-C8-N9-O10 42°; C8-N9-O10-H25 -129°, 0.002
3: C1-O2-C3-O4 77°; O2-C3-O4-C5 -101°; C3-O4-C5-C6 -177°; C7-C8-N9-O10 -42°; C8-N9-O10-H25 129°, 0.055
4: C1-O2-C3-O4 -58°; O2-C3-O4-C5 -78°; C3-O4-C5-C6 172°; C7-C8-N9-O10 -40°; C8-N9-O10-H25 128°, 0.067
5: C1-O2-C3-O4 141°; O2-C3-O4-C5 -73°; C3-O4-C5-C6 173°; C7-C8-N9-O10 -42°; C8-N9-O10-H25 129°, 0.073

O=C(O)/C=N\OC(=O)CCCl

1: O1-C2-O3-H12 0°; O1-C2-C4-N5 12°; C4-N5-O6-C7 -175°; N5-O6-C7-O8 4°; O6-C7-C9-C10 -175°, 0.000
2: O1-C2-O3-H12 1°; O1-C2-C4-N5 -10°; C4-N5-O6-C7 -178°; N5-O6-C7-O8 2°; O6-C7-C9-C10 -146°, 0.006
3: O1-C2-O3-H12 -3°; O1-C2-C4-N5 111°; C4-N5-O6-C7 -178°; N5-O6-C7-O8 -180°; O6-C7-C9-C10 179°, 0.015

CN(C)/C(=C/CF)C1CC1

1: C1-N2-C4-C5 3°; C4-C5-C6-F7 -81°; N2-C4-C8-C9 106°, 0.000
2: C1-N2-C4-C5 -133°; C4-C5-C6-F7 -96°; N2-C4-C8-C9 40°, 0.003